Reaction enthalpies from bond strengths, calculated (gas phase, 298.15 K, bond dissociation enthalpies in kJ/mol, ±2 kJ/mol)

CC(O)C(O)C(=O)O + bromine (BrBr) -> O=C(O)C(O)Br + CC(O)Br; broken C-C in CC(O)C(O)C(=O)O 308.8, Br-Br in bromine (BrBr) 192.5; formed C-Br in O=C(O)C(O)Br 228.0, C-Br in CC(O)Br 291.9; ΔH 501.3 - 519.9 = -18.6 kJ/mol

Cc1ncn(CN)n1 + hydrogen bromide (Br) -> bromomethane (CBr) + NCn1cncn1; broken C-C in Cc1ncn(CN)n1 468.7, Br-H in hydrogen bromide (Br) 364.7; formed C-Br in bromomethane (CBr) 293.5, C-H in NCn1cncn1 495.5; ΔH 833.4 - 789.0 = 44.4 kJ/mol